**Computed geometry (isolated molecules, Å, at the energy minimum)**

C=Cc1cc(C2CC2)oc1C1CC1, C12H14O

Rotational constants (GHz): 1.133, 0.587, 0.408

27
C=Cc1cc(C2CC2)oc1C1CC1
C 0.09 -0.73 1.52
C 3.27 -1.59 -0.43
H 4.51 -0.01 0.53
H -3.87 -0.34 2.84
H 2.82 -1.40 1.73
C -1.33 0.53 -1.65
C -0.90 1.85 -2.24
H -0.88 1.93 -3.31
C -2.83 -0.44 2.55
H -0.11 2.37 -1.72
H -2.14 -0.79 3.30
C -0.65 0.03 -0.45
H -1.63 -0.22 -2.36
H -3.12 1.75 -2.15
H 4.01 -2.36 -0.24
C 2.54 -1.02 0.76
C -1.07 -0.27 0.81
C -2.44 -0.15 1.30
H 2.70 -1.71 -1.34
O 0.69 -0.22 -0.56
H -3.17 0.19 0.58
H 3.20 0.61 -0.58
H 0.15 -1.06 2.55
C -2.22 1.74 -1.55
C 1.12 -0.69 0.65
H -2.31 2.20 -0.58
C 3.57 -0.20 0.03

C[Si](C)(COC(=O)c1ccccc1)[C@H]1CCC[C@@H]1Cl, C15H21ClO2Si

Rotational constants (GHz): 0.535, 0.198, 0.171

40
C[Si](C)(COC(=O)c1ccccc1)[C@H]1CCC[C@@H]1Cl
H 2.59 -1.20 0.42
C 1.44 1.75 -0.26
C -0.11 0.06 3.24
O -1.19 1.76 0.22
C 3.08 -0.81 -0.47
H -2.84 -0.29 -2.74
H 3.38 -1.66 -1.09
C 2.86 1.14 -2.83
C -0.97 0.67 2.33
C 0.45 -0.64 -2.00
H -0.91 1.07 -2.07
H 0.08 -2.53 -0.98
C -1.99 -0.49 4.63
H -2.19 -0.65 -0.42
C -0.47 1.29 1.07
H 0.75 2.45 -0.72
H 2.24 1.87 -3.35
C -2.85 0.13 3.72
C -2.34 0.70 2.57
H 2.33 2.30 0.05
C -1.89 -0.79 -2.55
H -2.98 1.19 1.85
C -1.76 -1.35 -1.13
H -1.76 -1.58 -3.29
H 0.81 -1.32 -2.78
H 0.95 0.04 3.04
Cl -0.35 0.67 -4.30
H 3.99 -0.29 -0.16
H 0.04 -1.00 5.09
H 3.76 1.64 -2.47
H -3.91 0.15 3.91
C -0.63 -0.52 4.39
O 0.86 1.25 0.98
H -2.39 -0.94 5.53
H 0.02 -1.18 0.12
H -2.29 -2.30 -1.01
H 3.17 0.40 -3.57
C -0.24 -1.49 -0.89
C -0.70 0.15 -2.62
Si 1.95 0.34 -1.42

N[C@H]1CCC[C@H]2c3nc(C(=O)N[C@H]4CCCN4)ccc3[C@@H]12, C16H22N4O

Rotational constants (GHz): 0.748, 0.142, 0.129

43
N[C@H]1CCC[C@H]2c3nc(C(=O)N[C@H]4CCCN4)ccc3[C@@H]12
H -0.40 1.23 1.75
C -1.03 -0.70 0.28
H 2.86 1.25 -1.44
C 2.70 0.42 -2.12
H 3.65 0.24 -2.63
H 1.33 -0.16 -5.08
H 3.12 -1.09 -0.62
C 2.33 -0.83 -1.33
C 1.87 -1.71 -3.73
C 1.86 -2.04 -2.24
H 1.96 1.61 -3.75
C -1.55 -1.77 -0.45
O -3.10 -0.36 1.42
C -1.93 -0.02 1.27
C 1.61 0.79 -3.13
C 0.94 -0.88 -0.74
C -0.76 -2.44 -1.39
H 1.71 -3.64 -4.41
C -1.16 1.48 5.09
N 0.23 -0.22 0.16
H -1.80 3.53 5.25
N 1.27 -2.74 -4.57
H -0.26 0.95 4.80
C 1.17 -0.39 -4.03
H 0.75 1.16 -2.58
N -1.27 2.93 3.27
C 0.52 -1.95 -1.53
H -3.04 2.06 2.44
H -1.15 -3.28 -1.95
C -2.10 1.78 2.92
H 0.10 -0.55 -3.91
H -1.32 1.33 6.16
C -2.34 1.04 4.23
H -3.28 1.40 4.67
H -1.66 3.80 2.92
H -2.43 -0.03 4.08
N -1.35 0.97 1.96
H 2.92 -1.63 -4.04
H 2.41 -2.96 -2.06
H 0.29 -2.84 -4.34
H -2.57 -2.06 -0.25
C -1.04 2.95 4.72
H -0.06 3.37 4.94

N[C@H]1CCC[C@@H]2c3nc(C(=O)N[C@H]4CCCN4)ccc3[C@@H]12, C16H22N4O

Rotational constants (GHz): 0.679, 0.137, 0.124

43
N[C@H]1CCC[C@@H]2c3nc(C(=O)N[C@H]4CCCN4)ccc3[C@@H]12
C -0.87 -2.13 -0.42
H 0.49 -3.47 -1.36
H 0.80 2.19 4.43
H 2.34 -2.51 -4.37
C 1.67 -2.68 -3.53
H 0.87 1.61 1.64
C 0.50 -1.36 -1.84
H -0.12 -0.75 -2.52
C -1.74 -2.30 0.64
C -0.24 -2.72 -1.68
H 1.06 5.75 2.85
C 1.63 3.65 3.01
C 0.85 4.81 2.34
C 0.56 2.69 3.50
H 2.33 3.16 2.33
C -0.63 4.43 2.53
O -1.36 0.66 3.62
C 0.01 -1.04 -0.44
C -0.84 -3.15 -3.00
H 2.21 4.01 3.86
H -0.06 -1.85 -4.51
H -2.26 -1.32 2.51
C 1.86 -1.57 -2.46
H -2.44 -3.11 0.73
C -0.70 -0.29 1.53
H -1.00 3.91 1.64
N 0.15 -0.12 0.48
N -2.05 -2.39 -3.28
H 2.59 -1.89 -1.72
H -1.27 5.29 2.71
H -1.42 3.02 3.85
N 0.33 1.66 2.48
C 0.23 -2.80 -4.07
H -2.38 -2.58 -4.21
H 1.97 -3.64 -3.10
H 2.24 -0.65 -2.92
H 1.10 4.93 1.29
H 0.21 -3.54 -4.87
C -0.62 0.72 2.64
N -0.58 3.56 3.70
H -1.01 -4.23 -3.00
H -2.79 -2.66 -2.64
C -1.63 -1.31 1.63